Electron affinities of radicals (calculated, isolated molecules, 298.15 K, machine-learned potential, ±0.02 eV):

{"radical": "NCCC(C=O)=N[O]", "anion": "NCCC(C=O)=N[O-]", "electron_affinity_ev": 2.584}